Computed reaction enthalpies from bond strengths (isolated molecules, 298.15 K, bond dissociation enthalpies in kcal/mol, machine-learned potential, ±0.5 kcal/mol):

C#CCC(=O)NCCC + chlorine (ClCl) → C#CC(Cl)C(=O)NCCC + hydrogen chloride (Cl): ΔH -22.7 kcal/mol
  broken: C-H in C#CCC(=O)NCCC 86.9, Cl-Cl in chlorine (ClCl) 57.8
  formed: C-Cl in C#CC(Cl)C(=O)NCCC 64.4, H-Cl in hydrogen chloride (Cl) 103.0